Effects of one substituent, computed (gas phase, 298.15 K, machine-learned potential, ±2 kJ/mol):

Bond dissociation enthalpy

substituent: molecule | product | bond dissociation enthalpy (kJ/mol)
fluoro: FCCCCCF | F[CH]CCCCF + [H] | 416
nitro: O=[N+]([O-])CCCCCF | O=[N+]([O-])CCCC[CH]F + [H] | 417
acetoxy: CC(=O)OCCCCCF | CC(=O)OCCCC[CH]F + [H] | 417
phenyl: FCCCCCc1ccccc1 | F[CH]CCCCc1ccccc1 + [H] | 417
ethyl: CCCCCCCF | CCCCCC[CH]F + [H] | 416
methoxy: COCCCCCF | COCCCC[CH]F + [H] | 416
isopropyl: CC(C)CCCCCF | CC(C)CCCC[CH]F + [H] | 416
hydroxy: OCCCCCF | OCCCC[CH]F + [H] | 416

substituent: molecule | product | bond dissociation enthalpy (kJ/mol)
chloro: CSc1cccc(C(=O)OCCl)c1 | CSc1cccc([C]=O)c1 + [O]CCl | 399
isopropyl: CSc1cccc(C(=O)OCC(C)C)c1 | CSc1cccc([C]=O)c1 + CC(C)C[O] | 420
H: COC(=O)c1cccc(SC)c1 | C[O] + CSc1cccc([C]=O)c1 | 421
cyano: CSc1cccc(C(=O)OCC#N)c1 | CSc1cccc([C]=O)c1 + N#CC[O] | 421
cyclopropyl: CSc1cccc(C(=O)OCC2CC2)c1 | CSc1cccc([C]=O)c1 + [O]CC1CC1 | 419
hydroxy: CSc1cccc(C(=O)OCO)c1 | CSc1cccc([C]=O)c1 + [O]CO | 416
acetyl: CSc1cccc(C(=O)OCC(C)=O)c1 | CSc1cccc([C]=O)c1 + CC(=O)C[O] | 415
dimethylamino: CSc1cccc(C(=O)OCN(C)C)c1 | CSc1cccc([C]=O)c1 + CN(C)C[O] | 420

Deprotonation enthalpy

substituent: molecule | product | deprotonation enthalpy (kJ/mol)
isopropyl: CC(C)c1cccc2cc[nH]c12 | CC(C)c1cccc2cc[n-]c12 | 1452
ethynyl: C#Cc1cccc2cc[nH]c12 | C#Cc1cccc2cc[n-]c12 | 1454
ethyl: CCc1cccc2cc[nH]c12 | CCc1cccc2cc[n-]c12 | 1458
acetyl: CC(=O)c1cccc2cc[nH]c12 | CC(=O)c1cccc2cc[n-]c12 | 1449
carbamoyl: NC(=O)c1cccc2cc[nH]c12 | NC(=O)c1cccc2cc[n-]c12 | 1417
carboxy: O=C(O)c1cccc2cc[nH]c12 | O=C(O)c1cccc2cc[n-]c12 | 1398
benzyl: c1ccc(Cc2cccc3cc[nH]c23)cc1 | c1ccc(Cc2cccc3cc[n-]c23)cc1 | 1451
vinyl: C=Cc1cccc2cc[nH]c12 | C=Cc1cccc2cc[n-]c12 | 1445